Bonds broken and formed, calculated (gas phase, 298.15 K, bond dissociation enthalpies in kcal/mol, ±0.5 kcal/mol):

C=CN(C)Cc1ccccc1 + S (hydrogen sulfide) -> C=CS + CNCc1ccccc1
Broken: C-N in C=CN(C)Cc1ccccc1 96.6, S-H in S (hydrogen sulfide) 90.9
Formed: C-S in C=CS 86.2, N-H in CNCc1ccccc1 94.6
ΔH = 187.5 - 180.8 = 6.7 kcal/mol